Calculated reaction thermochemistry (isolated molecules, 298.15 K, ±1 kcal/mol):

reaction,type,heat of reaction (kcal/mol),ΔG (kcal/mol),log10 K
NC(=O)C(CS)CCCc1ccccc1 + O[N+](=O)[O-] → NC(=O)C(CS)CCCc1ccc([N+](=O)[O-])cc1 + O,nitration of the aromatic ring with nitric acid,-29.2,-27.9,20.5